Computed conformers of CC(=O)O[C@@H](CCCl)Cc1ccccc1 (isolated molecules, atoms numbered as in the SMILES, hydrogens last, ±0.1 kcal/mol)

conformer: shape, ΔE (kcal/mol)
- 1: C1-C2-O4-C5 -179°; C2-O4-C5-C6 156°; O4-C5-C6-C7 -58°; C5-C6-C7-Cl8 -62°; O4-C5-C9-C10 174°, 0.00
- 2: C1-C2-O4-C5 179°; C2-O4-C5-C6 102°; O4-C5-C6-C7 -66°; C5-C6-C7-Cl8 -180°; O4-C5-C9-C10 173°, 1.23
- 3: C1-C2-O4-C5 -180°; C2-O4-C5-C6 155°; O4-C5-C6-C7 -156°; C5-C6-C7-Cl8 62°; O4-C5-C9-C10 178°, 1.56
- 4: C1-C2-O4-C5 177°; C2-O4-C5-C6 87°; O4-C5-C6-C7 176°; C5-C6-C7-Cl8 56°; O4-C5-C9-C10 63°, 1.62
- 5: C1-C2-O4-C5 177°; C2-O4-C5-C6 81°; O4-C5-C6-C7 176°; C5-C6-C7-Cl8 57°; O4-C5-C9-C10 -72°, 2.01